Conformers (computed, isolated molecules, atoms numbered as in the SMILES, hydrogens last, machine-learned potential, ±0.004 eV):

**OB(O)[C@H]1C[C@H]2CC[C@H]21**

| conformer | shape | ΔE (eV) |
| --- | --- | --- |
| 1 | H10-O1-B2-O3 0°; O1-B2-O3-H11 180°; O1-B2-C4-C5 -164° | 0.000 |
| 2 | H10-O1-B2-O3 180°; O1-B2-O3-H11 0°; O1-B2-C4-C5 12° | 0.007 |
| 3 | H10-O1-B2-O3 0°; O1-B2-O3-H11 -1°; O1-B2-C4-C5 -3° | 0.124 |
| 4 | H10-O1-B2-O3 -1°; O1-B2-O3-H11 -1°; O1-B2-C4-C5 179° | 0.129 |

**C#CC1=C[C@H]1C(C)C**

| conformer | shape | ΔE (eV) |
| --- | --- | --- |
| 1 | C4-C5-C6-C7 -88° | 0.000 |
| 2 | C4-C5-C6-C7 -92° | 0.000 |
| 3 | C4-C5-C6-C7 25° | 0.000 |
| 4 | C4-C5-C6-C7 -90° | 0.005 |